Vibrations (calculated, isolated molecules, harmonic)

N#C[C@@H]1CC[C@]2(Cl)CCCC[C@H]2N(C(O)(O)c2nc[nH]n2)C1, C14H20ClN5O2:

Vibrational wavenumbers, cm⁻¹: 28, 46, 61, 70, 93, 104, 139, 162, 185, 189, 197, 216, 243, 272, 289, 295, 310, 322, 349, 357, 375, 392, 402, 426, 439, 458, 490, 517, 535, 546, 565, 570, 572, 610, 626, 640, 682, 748, 772, 788, 802, 851, 864, 875, 879, 908, 929, 952, 959, 987, 996, 1000, 1025, 1035, 1052, 1066, 1069, 1100, 1104, 1113, 1126, 1136, 1150, 1163, 1167, 1176, 1184, 1218, 1241, 1265, 1277, 1292, 1297, 1310, 1319, 1336, 1343, 1347, 1356, 1358, 1371, 1377, 1384, 1388, 1394, 1406, 1407, 1414, 1450, 1473, 1486, 1488, 1492, 1493, 1497, 1500, 1508, 1514, 1558, 2284, 2960, 3013, 3018, 3020, 3036, 3044, 3061, 3079, 3080, 3081, 3085, 3092, 3098, 3100, 3126, 3150, 3274, 3669, 3754, 3761
Zero-point energy: 915.7 kJ/mol
Entropy at 298.15 K (vibrations below 60 cm^-1 counted as 60): 594.6 J/(mol K)
Rotational constants (GHz): 0.380, 0.232, 0.183

COc1cc(Br)on1, C4H4BrNO2:

Vibrational wavenumbers, cm⁻¹: 83, 171, 174, 204, 281, 335, 384, 533, 619, 705, 709, 788, 934, 959, 1019, 1048, 1119, 1186, 1228, 1260, 1456, 1483, 1497, 1511, 1547, 1630, 3057, 3136, 3180, 3302
Zero-point energy: 212.6 kJ/mol
Entropy at 298.15 K (vibrations below 60 cm^-1 counted as 60): 367.0 J/(mol K)
Rotational constants (GHz): 7.279, 0.585, 0.543

c1c2c(cn1C[C@@]13CCCC[C@@]14CCC[C@@H]4CCS3)OCCC2, C20H29NOS:

Vibrational wavenumbers, cm⁻¹: 24, 39, 66, 105, 112, 130, 150, 188, 190, 200, 209, 215, 239, 259, 302, 314, 323, 327, 348, 353, 356, 380, 424, 448, 454, 461, 481, 505, 524, 548, 582, 610, 624, 632, 667, 671, 684, 691, 710, 714, 784, 790, 801, 814, 843, 860, 880, 887, 889, 899, 908, 924, 947, 954, 972, 991, 1004, 1011, 1015, 1025, 1032, 1043, 1055, 1073, 1078, 1091, 1103, 1104, 1122, 1135, 1151, 1158, 1175, 1182, 1201, 1207, 1213, 1214, 1220, 1229, 1244, 1254, 1265, 1273, 1278, 1303, 1308, 1314, 1318, 1331, 1335, 1340, 1350, 1351, 1369, 1375, 1377, 1385, 1392, 1396, 1400, 1408, 1419, 1433, 1447, 1460, 1476, 1480, 1481, 1483, 1488, 1491, 1495, 1496, 1501, 1504, 1511, 1512, 1524, 1582, 1634, 3000, 3006, 3021, 3026, 3027, 3039, 3044, 3045, 3049, 3050, 3052, 3054, 3057, 3061, 3071, 3074, 3078, 3079, 3088, 3089, 3098, 3098, 3102, 3105, 3108, 3119, 3120, 3250, 3272
Zero-point energy: 1216.1 kJ/mol
Entropy at 298.15 K (vibrations below 60 cm^-1 counted as 60): 590.8 J/(mol K)
Rotational constants (GHz): 0.487, 0.168, 0.152

c1c2c(cn1C[C@@]13CCCC[C@]14CCC[C@H]4CCS3)OCCC2, C20H29NOS:

Vibrational wavenumbers, cm⁻¹: 15, 33, 70, 96, 118, 137, 162, 173, 201, 218, 226, 234, 243, 254, 301, 313, 327, 333, 354, 359, 378, 406, 450, 454, 461, 473, 488, 521, 540, 570, 594, 606, 620, 631, 677, 687, 691, 705, 711, 741, 776, 786, 809, 813, 818, 842, 869, 881, 886, 890, 896, 911, 953, 954, 964, 974, 983, 997, 1004, 1013, 1024, 1028, 1051, 1055, 1060, 1091, 1104, 1105, 1131, 1146, 1154, 1169, 1175, 1195, 1198, 1207, 1212, 1213, 1221, 1229, 1244, 1247, 1252, 1269, 1274, 1279, 1291, 1297, 1306, 1309, 1327, 1330, 1344, 1347, 1356, 1362, 1369, 1374, 1378, 1384, 1388, 1398, 1426, 1444, 1450, 1478, 1481, 1486, 1494, 1496, 1499, 1501, 1510, 1511, 1513, 1520, 1526, 1534, 1543, 1580, 1636, 2993, 3001, 3022, 3041, 3043, 3044, 3052, 3054, 3055, 3057, 3060, 3063, 3065, 3076, 3078, 3079, 3092, 3096, 3097, 3099, 3106, 3111, 3114, 3117, 3119, 3133, 3162, 3271, 3280
Zero-point energy: 1218.3 kJ/mol
Entropy at 298.15 K (vibrations below 60 cm^-1 counted as 60): 586.6 J/(mol K)
Rotational constants (GHz): 0.587, 0.140, 0.126

FC(F)(F)O/C=C/C=N/CCl, C5H5ClF3NO:

Vibrational wavenumbers, cm⁻¹: 22, 42, 53, 82, 132, 166, 220, 278, 339, 389, 424, 453, 502, 570, 626, 645, 708, 762, 840, 907, 952, 982, 1009, 1068, 1178, 1188, 1219, 1231, 1240, 1294, 1325, 1331, 1362, 1410, 1506, 1681, 1724, 3017, 3038, 3145, 3206, 3214
Zero-point energy: 272.0 kJ/mol
Entropy at 298.15 K (vibrations below 60 cm^-1 counted as 60): 447.3 J/(mol K)
Rotational constants (GHz): 3.436, 0.237, 0.235

FC(F)(F)O/C=C/C=N\CCl, C5H5ClF3NO:

Vibrational wavenumbers, cm⁻¹: 21, 47, 66, 94, 144, 168, 205, 288, 329, 396, 442, 478, 524, 626, 627, 653, 715, 739, 844, 907, 937, 969, 997, 1014, 1158, 1182, 1223, 1225, 1251, 1300, 1324, 1330, 1366, 1427, 1518, 1673, 1713, 3068, 3113, 3170, 3203, 3218
Zero-point energy: 273.3 kJ/mol
Entropy at 298.15 K (vibrations below 60 cm^-1 counted as 60): 443.4 J/(mol K)
Rotational constants (GHz): 2.313, 0.320, 0.300